Calculated enthalpies of isomers (gas phase, 298.15 K, from a machine-learned potential, ±0.3 kcal/mol)

C10H19NO:

| isomer | enthalpy above the lowest of these (kcal/mol) |
| --- | --- |
| OCC[C@H]1CNC[C@@H]2CCC[C@@H]12 | 0.0 |
| OCC[C@H]1CNC[C@H]2CCC[C@H]12 | 0.9 |
| OCC[C@H]1CNC[C@H]2CCC[C@@H]12 | 1.0 |
| OCC[C@H]1CNC[C@@H]2CCC[C@H]12 | 1.1 |

C10H14N8OSSi:

| isomer | enthalpy above the lowest of these (kcal/mol) |
| --- | --- |
| C[Si](C)(C)[C@H]1Cc2nnc(O)nc2[C@@H]1/N=N/c1nnsn1 | 0.0 |
| C[Si](C)(C)[C@H]1Cc2nnc(O)nc2[C@H]1/N=N/c1nnsn1 | 0.1 |

C6H8FNO:

| isomer | enthalpy above the lowest of these (kcal/mol) |
| --- | --- |
| COc1ccc(CF)[nH]1 | 0.0 |
| NC(=O)C1=C[C@H](CF)C1 | 3.3 |
| C#CCNC(=O)CCF | 16.4 |